Effects of one substituent, calculated (isolated molecules, 298.15 K, machine-learned potential, ±2 kJ/mol):

**Bond dissociation enthalpy**

{"substituent": "methylthio", "molecule": "CSCNc1cccc(C2CC2)c1", "product": "CSC[NH] + [c]1cccc(C2CC2)c1", "bond_dissociation_enthalpy_kj_per_mol": 417}
{"substituent": "carboxy", "molecule": "O=C(O)CNc1cccc(C2CC2)c1", "product": "[NH]CC(=O)O + [c]1cccc(C2CC2)c1", "bond_dissociation_enthalpy_kj_per_mol": 417}
{"substituent": "trifluoromethyl", "molecule": "FC(F)(F)CNc1cccc(C2CC2)c1", "product": "[NH]CC(F)(F)F + [c]1cccc(C2CC2)c1", "bond_dissociation_enthalpy_kj_per_mol": 420}
{"substituent": "ethynyl", "molecule": "C#CCNc1cccc(C2CC2)c1", "product": "C#CC[NH] + [c]1cccc(C2CC2)c1", "bond_dissociation_enthalpy_kj_per_mol": 421}
{"substituent": "nitro", "molecule": "O=[N+]([O-])CNc1cccc(C2CC2)c1", "product": "[NH]C[N+](=O)[O-] + [c]1cccc(C2CC2)c1", "bond_dissociation_enthalpy_kj_per_mol": 423}
{"substituent": "acetyl", "molecule": "CC(=O)CNc1cccc(C2CC2)c1", "product": "CC(=O)C[NH] + [c]1cccc(C2CC2)c1", "bond_dissociation_enthalpy_kj_per_mol": 423}
{"substituent": "formyl", "molecule": "O=CCNc1cccc(C2CC2)c1", "product": "[NH]CC=O + [c]1cccc(C2CC2)c1", "bond_dissociation_enthalpy_kj_per_mol": 423}
{"substituent": "acetoxy", "molecule": "CC(=O)OCNc1cccc(C2CC2)c1", "product": "CC(=O)OC[NH] + [c]1cccc(C2CC2)c1", "bond_dissociation_enthalpy_kj_per_mol": 432}

**Proton affinity**

{"substituent": "cyano", "molecule": "COC(N)C(=O)OCC#N", "product": "COC(N)C(=[OH+])OCC#N", "proton_affinity_kj_per_mol": 813}
{"substituent": "chloro", "molecule": "COC(N)C(=O)OCCl", "product": "COC(N)C(=[OH+])OCCl", "proton_affinity_kj_per_mol": 840}
{"substituent": "methylsulfonyl", "molecule": "COC(N)C(=O)OCS(C)(=O)=O", "product": "COC(N)C(=[OH+])OCS(C)(=O)=O", "proton_affinity_kj_per_mol": 841}
{"substituent": "carboxy", "molecule": "COC(N)C(=O)OCC(=O)O", "product": "COC(N)C(=[OH+])OCC(=O)O", "proton_affinity_kj_per_mol": 855}
{"substituent": "mercapto", "molecule": "COC(N)C(=O)OCS", "product": "COC(N)C(=[OH+])OCS", "proton_affinity_kj_per_mol": 857}
{"substituent": "formyl", "molecule": "COC(N)C(=O)OCC=O", "product": "COC(N)C(=[OH+])OCC=O", "proton_affinity_kj_per_mol": 859}
{"substituent": "vinyl", "molecule": "C=CCOC(=O)C(N)OC", "product": "C=CCOC(=[OH+])C(N)OC", "proton_affinity_kj_per_mol": 872}
{"substituent": "isopropyl", "molecule": "COC(N)C(=O)OCC(C)C", "product": "COC(N)C(=[OH+])OCC(C)C", "proton_affinity_kj_per_mol": 875}